**Calculated enthalpies of homolysis of CC(=O)c1cnco1 (isolated molecules, 298.15 K, ±1.9 kJ/mol)**

bond	radicals formed	enthalpy of homolysis (kJ/mol)
C-H	CC(=O)c1[c]nco1 + hydrogen atom ([H])	500
C-H	CC(=O)c1cn[c]o1 + hydrogen atom ([H])	498
C-C	acetyl radical (C[C]=O) + [c]1cnco1	446
C-H	[CH2]C(=O)c1cnco1 + hydrogen atom ([H])	402
C-C	methyl radical ([CH3]) + O=[C]c1cnco1	364